Calculated electron affinities of radicals (isolated molecules, 298.15 K, ±2 kJ/mol)

{"radical": "[CH2]S(=O)(=O)c1csc(C=C)n1", "anion": "C=Cc1nc(S([CH2-])(=O)=O)cs1", "electron_affinity_kj_per_mol": 226.1}
{"radical": "[CH2]C(=O)Nc1csc(-c2ccccc2)n1", "anion": "[CH2-]C(=O)Nc1csc(-c2ccccc2)n1", "electron_affinity_kj_per_mol": 192.2}
{"radical": "CC(=O)[N]c1csc(-c2ccccc2)n1", "anion": "CC(=O)[N-]c1csc(-c2ccccc2)n1", "electron_affinity_kj_per_mol": 273.1}
{"radical": "[CH2]C(=O)Nc1csc(Br)n1", "anion": "[CH2-]C(=O)Nc1csc(Br)n1", "electron_affinity_kj_per_mol": 202.3}
{"radical": "CC(=O)[N]c1csc(Br)n1", "anion": "CC(=O)[N-]c1csc(Br)n1", "electron_affinity_kj_per_mol": 290.3}